# Conformers, computed (isolated molecules, atoms numbered as in the SMILES, hydrogens last, ±0.004 eV)

## C[Si](C)(C)[C@H]1CSC[C@]23[C@H]1CS[C@H]2NS[C@H]3[N+](=O)[O-]

conformer	shape	ΔE (eV)
1	C1-Si2-C5-C6 -169°; S15-C16-N17-O18 -128°; Si2 on C5 equatorial; C13 on C9 equatorial; C16 on C9 axial; C11 on C10 axial	0.000
2	C1-Si2-C5-C6 -174°; S15-C16-N17-O18 -141°	0.243
3	C1-Si2-C5-C6 72°; S15-C16-N17-O18 54°; Si2 on C5 equatorial; C13 on C9 equatorial; C16 on C9 axial; C11 on C10 axial	0.336

## C[Si](C)(C)[C@H]1CSC[C@]23[C@@H](NS[C@H]2[N+](=O)[O-])SC[C@H]13

conformer	shape	ΔE (eV)
1	C1-Si2-C5-C6 -62°; S12-C13-N14-O15 -78°; Si2 on C5 equatorial; C10 on C9 equatorial; C13 on C9 axial; C18 on C19 equatorial	0.000
2	C1-Si2-C5-C6 162°; S12-C13-N14-O15 80°	0.055
3	C1-Si2-C5-C6 -63°; S12-C13-N14-O15 -74°; Si2 on C5 equatorial; C10 on C9 equatorial; C13 on C9 axial; C18 on C19 equatorial	0.158
4	C1-Si2-C5-C6 -76°; S12-C13-N14-O15 70°	0.223

## CC(=O)/C=C\N(C)C

conformer	shape	ΔE (eV)
1	C1-C2-C4-C5 -172°; C4-C5-N6-C7 16°	0.000
2	C1-C2-C4-C5 -174°; C4-C5-N6-C7 -166°	0.016
3	C1-C2-C4-C5 -28°; C4-C5-N6-C7 176°	0.181

## CN(C)[C@H](C=O)/C=C\S

conformer	shape	ΔE (eV)
1	C1-N2-C4-C5 177°; N2-C4-C5-O6 131°; N2-C4-C7-C8 40°; C7-C8-S9-H20 -5°	0.000
2	C1-N2-C4-C5 -61°; N2-C4-C5-O6 142°; N2-C4-C7-C8 -159°; C7-C8-S9-H20 -23°	0.001
3	C1-N2-C4-C5 177°; N2-C4-C5-O6 140°; N2-C4-C7-C8 -147°; C7-C8-S9-H20 160°	0.051
4	C1-N2-C4-C5 -163°; N2-C4-C5-O6 -137°; N2-C4-C7-C8 -99°; C7-C8-S9-H20 -154°	0.056

## C=CC[C@H]1C(=O)OC[C@H]1SC

conformer	shape	ΔE (eV)
1	C1-C2-C3-C4 116°; C2-C3-C4-C5 167°; C8-C9-S10-C11 54°	0.000
2	C1-C2-C3-C4 -112°; C2-C3-C4-C5 175°; C8-C9-S10-C11 54°	0.007
3	C1-C2-C3-C4 -6°; C2-C3-C4-C5 167°; C8-C9-S10-C11 53°	0.028
4	C1-C2-C3-C4 119°; C2-C3-C4-C5 73°; C8-C9-S10-C11 54°	0.038
5	C1-C2-C3-C4 -113°; C2-C3-C4-C5 178°; C8-C9-S10-C11 -72°	0.040

## C=CC[C@H]1C(=O)OC[C@@H]1SC

conformer	shape	ΔE (eV)
1	C1-C2-C3-C4 -115°; C2-C3-C4-C5 -61°; C8-C9-S10-C11 71°	0.000
2	C1-C2-C3-C4 -113°; C2-C3-C4-C5 -60°; C8-C9-S10-C11 -70°	0.015
3	C1-C2-C3-C4 -119°; C2-C3-C4-C5 -62°; C8-C9-S10-C11 153°	0.022
4	C1-C2-C3-C4 -115°; C2-C3-C4-C5 -59°; C8-C9-S10-C11 -58°	0.047
5	C1-C2-C3-C4 100°; C2-C3-C4-C5 -70°; C8-C9-S10-C11 68°	0.048